**Torsional profiles, computed (isolated molecules, the rest relaxed at each angle, atoms numbered as in the SMILES, hydrogens last, machine-learned potential, ±0.1 kcal/mol)**

C[Si](C)(C)/C=C/Br

C1-Si2-C5-C6 angle (degrees): energy (kcal/mol)
0: 0.0
15: 0.2
30: 0.6
45: 1.1
60: 1.3
75: 1.1
90: 0.7
105: 0.2
120: 0.0
135: 0.2
150: 0.6
165: 1.1
180: 1.3
195: 1.1
210: 0.6
225: 0.2
240: 0.0
255: 0.2
270: 0.7
285: 1.1
300: 1.3
315: 1.1
330: 0.6
345: 0.2

CCC(=N)O

C1-C2-C3-N4 angle (degrees): energy (kcal/mol)
0: 0.0
15: 0.2
30: 0.8
45: 1.4
60: 1.7
75: 1.6
90: 1.2
105: 0.8
120: 0.7
135: 0.9
150: 1.4
165: 2.0
180: 2.2
195: 2.0
210: 1.4
225: 0.9
240: 0.7
255: 0.8
270: 1.2
285: 1.6
300: 1.7
315: 1.4
330: 0.8
345: 0.2

Cl[C@@H]1C=C(c2cccs2)C1

C3-C4-C5-C6 angle (degrees): energy (kcal/mol)
0: 0.8
15: 0.9
30: 1.4
45: 2.3
60: 3.3
75: 4.3
90: 4.9
105: 4.6
120: 3.5
135: 2.1
150: 1.0
165: 0.3
180: 0.0
195: 0.2
210: 0.9
225: 2.0
240: 3.3
255: 4.4
270: 4.8
285: 4.3
300: 3.4
315: 2.4
330: 1.5
345: 1.0

O=C1C=CC=C[C@@H]1c1cccs1

C6-C7-C8-C9 angle (degrees): energy (kcal/mol)
0: 0.3
15: 0.9
30: 1.7
45: 2.4
60: 2.4
75: 1.9
90: 1.4
105: 0.9
120: 0.5
135: 0.2
150: 0.0
165: 0.1
180: 0.4
195: 0.7
210: 1.1
225: 1.3
240: 1.5
255: 1.5
270: 1.4
285: 1.3
300: 0.8
315: 0.3
330: 0.0
345: 0.0